Heats of reaction, computed (gas phase, 298.15 K, from a machine-learned potential, ±0.02 eV)

reaction	heat of reaction (eV)	ΔG (eV)	log10 K
CSCC=CCCl → CSCC#CCCl + [H][H]	1.903	1.495	-25.3
CSCC#CCO + Cl → CSCC#CCCl + O	-0.217	-0.230	3.9
C#CCSC + CCCl → CSCC#CCCl + C	-0.111	-0.051	0.9
CSCC#CC(Cl)Cl + Cl → CSCC#CCCl + ClCl	1.036	1.002	-16.9
ClCC#CCSCCl + Cl → CSCC#CCCl + ClCl	1.207	1.161	-19.6
CS(=O)CC#CCCl + O → CSCC#CCCl + OO	2.291	2.219	-37.5
C#CCCl + CCSC → CSCC#CCCl + C	-0.268	-0.200	3.4
CSCC=CCF → CSCC#CCF + [H][H]	1.890	1.480	-25.0
FCC#CCSCCl + Cl → CSCC#CCF + ClCl	1.198	1.154	-19.5
CS(=O)CC#CCF + O → CSCC#CCF + OO	2.286	2.216	-37.5
C#CCF + CCSC → CSCC#CCF + C	-0.264	-0.205	3.5
CSCC#CC(F)Cl + Cl → CSCC#CCF + ClCl	1.202	1.165	-19.7
CC#CCF + CSC → CSCC#CCF + C	-0.064	0.022	-0.4